## Electron affinities of radicals (calculated, gas phase, 298.15 K, machine-learned potential, ±2 kJ/mol)

| radical | anion | electron affinity (kJ/mol) |
| --- | --- | --- |
| O=C1CCC(O)C[C]1O | O=C1CCC(O)C[C-]1O | 139 |
| O=C1CCCC[C]1S | O=C1CCCC[C-]1S | 157 |
| O=C([CH]O)NC[N+](=O)[O-] | O=C([CH-]O)NC[N+](=O)[O-] | 157 |
| CC([NH])(O)C(N)=O | CC([NH-])(O)C(N)=O | 165 |
| C=Cc1ccc([S])[nH]1 | C=Cc1ccc([S-])[nH]1 | 202 |
| O=C1[CH]CC(O)CC1O | O=C1[CH-]CC(O)CC1O | 209 |
| C=CC1=CC=C(S)[N]1 | C=Cc1ccc(S)[n-]1 | 211 |
| NC(=O)[CH]c1ncon1 | NC(=O)[CH-]c1ncon1 | 228 |
| O=C1CCCCC1[S] | O=C1CCCCC1[S-] | 246 |
| CC(N)([O])C(N)=O | CC(N)([O-])C(N)=O | 258 |
| [O]C1CCC(=O)C(O)C1 | O=C1CCC([O-])CC1O | 283 |
| [O]C1CC(O)CCC1=O | O=C1CCC(O)CC1[O-] | 287 |
| [O]CC(=O)NC[N+](=O)[O-] | O=C(C[O-])NC[N+](=O)[O-] | 295 |
| [NH]C(=O)Cc1ncon1 | [NH-]C(=O)Cc1ncon1 | 310 |
| CC(N)(O)C([NH])=O | CC(N)(O)C([NH-])=O | 325 |
| O=C(CO)[N]C[N+](=O)[O-] | O=C(CO)[N-]C[N+](=O)[O-] | 377 |